Electron affinities of radicals, computed (gas phase, 298.15 K, ±0.5 kcal/mol)

radical                    anion                       electron affinity (kcal/mol)
CC(=O)OCC(O)(C#N)C([O])=O  CC(=O)OCC(O)(C#N)C(=O)[O-]  111.2